Effects of one substituent (calculated, isolated molecules, 298.15 K, ±0.02 eV)

Bond dissociation enthalpy:

substituent,molecule,product,bond dissociation enthalpy (eV)
mercapto,CC(CS)OC(=O)COC(F)(F)F,[CH2]C(CS)OC(=O)COC(F)(F)F + [H],4.476
chloro,CC(CCl)OC(=O)COC(F)(F)F,[CH2]C(CCl)OC(=O)COC(F)(F)F + [H],4.495
methoxy,COCC(C)OC(=O)COC(F)(F)F,[CH2]C(COC)OC(=O)COC(F)(F)F + [H],4.481
trimethylsilyl,CC(C[Si](C)(C)C)OC(=O)COC(F)(F)F,[CH2]C(C[Si](C)(C)C)OC(=O)COC(F)(F)F + [H],4.461
2-hydroxyethyl,CC(CCCO)OC(=O)COC(F)(F)F,[CH2]C(CCCO)OC(=O)COC(F)(F)F + [H],4.469
H,CC(C)OC(=O)COC(F)(F)F,[CH2]C(C)OC(=O)COC(F)(F)F + [H],4.478

substituent,molecule,product,bond dissociation enthalpy (eV)
phenyl,COP(=O)(OC)OCC(=O)Cc1ccccc1,COP(=O)(OC)O[CH]C(=O)Cc1ccccc1 + [H],3.808
methylthio,COP(=O)(OC)OCC(=O)CSC,COP(=O)(OC)O[CH]C(=O)CSC + [H],3.905
H,COP(=O)(OC)OCC(C)=O,COP(=O)(OC)O[CH]C(C)=O + [H],3.903
ethynyl,C#CCC(=O)COP(=O)(OC)OC,C#CCC(=O)[CH]OP(=O)(OC)OC + [H],3.923
bromo,COP(=O)(OC)OCC(=O)CBr,COP(=O)(OC)O[CH]C(=O)CBr + [H],3.962
hydroxymethyl,COP(=O)(OC)OCC(=O)CCO,COP(=O)(OC)O[CH]C(=O)CCO + [H],4.002
mercapto,COP(=O)(OC)OCC(=O)CS,COP(=O)(OC)O[CH]C(=O)CS + [H],3.907

Proton affinity:

substituent	molecule	product	proton affinity (eV)
cyano	COc1cnccc1C#N	COc1c[nH+]ccc1C#N	9.290
benzyl	COc1cnccc1Cc1ccccc1	COc1c[nH+]ccc1Cc1ccccc1	10.039
methylthio	COc1cnccc1SC	COc1c[nH+]ccc1SC	9.960
mercapto	COc1cnccc1S	COc1c[nH+]ccc1S	9.895
isopropyl	COc1cnccc1C(C)C	COc1c[nH+]ccc1C(C)C	10.007
H	3-methoxypyridine, COc1cccnc1	COc1ccc[nH+]c1	9.791
acetyl	COc1cnccc1C(C)=O	COc1c[nH+]ccc1C(C)=O	9.648
bromo	COc1cnccc1Br	COc1c[nH+]ccc1Br	9.672
amino	COc1cnccc1N	COc1c[nH+]ccc1N	10.308
phenyl	COc1cnccc1-c1ccccc1	COc1c[nH+]ccc1-c1ccccc1	9.987
methyl	COc1cnccc1C	COc1c[nH+]ccc1C	9.948
carboxy	COc1cnccc1C(=O)O	COc1c[nH+]ccc1C(=O)O	9.517